Reaction enthalpies from bond strengths (computed, isolated molecules, 298.15 K, bond dissociation enthalpies in kJ/mol, ±2 kJ/mol):

CNC1CCC1(Br)SC + water (O) -> CNO + CSC1(Br)CCC1
Broken: N-C in CNC1CCC1(Br)SC 358.6, O-H in water (O) 496.4
Formed: N-O in CNO 263.8, C-H in CSC1(Br)CCC1 413.6
ΔH = 855.0 - 677.4 = 177.6 kJ/mol